## Bond lengths and angles (calculated, gas phase, atoms numbered as in the SMILES, hydrogens last)

### O=C(NCO)N[C@H]1CO1

| bond | length (Å) |
| --- | --- |
| O1=C2 | 1.220 |
| C2-N3 | 1.372 |
| N3-C4 | 1.447 |
| C4-O5 | 1.403 |
| C2-N6 | 1.374 |
| N6-C7 | 1.410 |
| C7-C8 | 1.457 |
| C8-O9 | 1.429 |
| O9-C7 | 1.431 |

| angle | value (degrees) |
| --- | --- |
| O1-C2-N3 | 123.2 |
| O1-C2-N6 | 122.3 |
| N3-C2-N6 | 114.5 |
| C2-N3-C4 | 116.0 |
| N3-C4-O5 | 113.7 |
| C2-N6-C7 | 122.9 |
| N6-C7-C8 | 119.4 |
| N6-C7-O9 | 116.5 |
| C8-C7-O9 | 59.3 |
| C7-C8-O9 | 59.5 |
| C8-O9-C7 | 61.2 |

### C(=N/c1ccc2nc[nH]c2c1)/C1CCCC1

| bond | length (Å) |
| --- | --- |
| C1=N2 | 1.273 |
| N2-C3 | 1.416 |
| C3:C4 | 1.411 |
| C4:C5 | 1.383 |
| C5:C6 | 1.395 |
| C6:N7 | 1.389 |
| N7:C8 | 1.303 |
| C8:N9 | 1.372 |
| N9:C10 | 1.377 |
| C10:C11 | 1.392 |
| C1-C12 | 1.497 |
| C12-C13 | 1.535 |
| C13-C14 | 1.525 |
| C14-C15 | 1.531 |
| C15-C16 | 1.546 |
| C11:C3 | 1.388 |
| C16-C12 | 1.547 |
| C10:C6 | 1.403 |

| angle | value (degrees) |
| --- | --- |
| N2-C1-C12 | 128.9 |
| C1-N2-C3 | 119.0 |
| N2-C3-C4 | 119.8 |
| N2-C3-C11 | 118.9 |
| C4-C3-C11 | 121.1 |
| C3-C4-C5 | 121.6 |
| C4-C5-C6 | 118.1 |
| C5-C6-N7 | 129.9 |
| C5-C6-C10 | 119.6 |
| N7-C6-C10 | 110.5 |
| C6-N7-C8 | 104.4 |
| N7-C8-N9 | 113.6 |
| C8-N9-C10 | 106.8 |
| N9-C10-C11 | 132.3 |